# Conformers (computed, gas phase, atoms numbered as in the SMILES, hydrogens last, machine-learned potential, ±0.1 kcal/mol)

## NC(=O)[C@H]1O[C@H]1CC(=O)O

conformer: shape, relative energy (kcal/mol)
- 1: H11-N1-C2-O3 -171°; N1-C2-C4-O5 3°; O5-C6-C7-C8 -85°; C6-C7-C8-O9 -16°; C7-C8-O10-H17 178°, 0.00
- 2: H11-N1-C2-O3 -170°; N1-C2-C4-O5 1°; O5-C6-C7-C8 172°; C6-C7-C8-O9 13°; C7-C8-O10-H17 -179°, 0.35
- 3: H11-N1-C2-O3 -175°; N1-C2-C4-O5 2°; O5-C6-C7-C8 -69°; C6-C7-C8-O9 128°; C7-C8-O10-H17 180°, 0.42
- 4: H11-N1-C2-O3 -5°; N1-C2-C4-O5 4°; O5-C6-C7-C8 161°; C6-C7-C8-O9 -156°; C7-C8-O10-H17 -180°, 1.26

## NC(=O)[C@H]1O[C@@H]1CC(=O)O

- 1: H11-N1-C2-O3 -5°; N1-C2-C4-O5 -9°; O5-C6-C7-C8 85°; C6-C7-C8-O9 16°; C7-C8-O10-H17 -178°, 0.00
- 2: H11-N1-C2-O3 -168°; N1-C2-C4-O5 -10°; O5-C6-C7-C8 -170°; C6-C7-C8-O9 -12°; C7-C8-O10-H17 179°, 0.73
- 3: H11-N1-C2-O3 -169°; N1-C2-C4-O5 -8°; O5-C6-C7-C8 76°; C6-C7-C8-O9 -139°; C7-C8-O10-H17 179°, 0.84

## CSc1cc(/C=N\c2ncno2)cnn1

- 1: C1-S2-C3-C4 180°; C4-C5-C6-N7 32°; C6-N7-C8-N9 73°, 0.00
- 2: C1-S2-C3-C4 -180°; C4-C5-C6-N7 -148°; C6-N7-C8-N9 64°, 0.21
- 3: C1-S2-C3-C4 179°; C4-C5-C6-N7 -23°; C6-N7-C8-N9 112°, 0.35

## NC(=O)[C@H]1CC[C@]2(C(=O)NC3CCCC3)CCO[C@H]2C1

- 1: H21-N1-C2-O3 172°; N1-C2-C4-C5 92°; C6-C7-C8-O9 -30°; C7-C8-N10-C11 180°; C8-N10-C11-C12 158°; C2 on C4 equatorial; C8 on C7 axial; C16 on C7 equatorial; O18 on C19 equatorial; hydrogen bond N10-H···O18 1.98 Å, 0.00
- 2: H21-N1-C2-O3 174°; N1-C2-C4-C5 96°; C6-C7-C8-O9 -30°; C7-C8-N10-C11 -180°; C8-N10-C11-C12 -85°; C2 on C4 equatorial; C8 on C7 axial; C16 on C7 equatorial; O18 on C19 equatorial; hydrogen bond N10-H···O18 1.98 Å, 0.07
- 3: H21-N1-C2-O3 0°; N1-C2-C4-C5 -8°; C6-C7-C8-O9 -27°; C7-C8-N10-C11 178°; C8-N10-C11-C12 159°; C2 on C4 equatorial; C8 on C7 axial; C16 on C7 equatorial; O18 on C19 equatorial; hydrogen bond N10-H···O18 1.97 Å, 0.16

## NC(=O)[C@H]1CC[C@@]2(C(=O)NC3CCCC3)CCO[C@H]2C1

- 1: H21-N1-C2-O3 179°; N1-C2-C4-C5 115°; C6-C7-C8-O9 22°; C7-C8-N10-C11 -179°; C8-N10-C11-C12 -65°; C2 on C4 equatorial; C8 on C7 equatorial; C16 on C7 axial; O18 on C19 equatorial; hydrogen bond N10-H···O18 1.96 Å, 0.00
- 2: H21-N1-C2-O3 -3°; N1-C2-C4-C5 -81°; C6-C7-C8-O9 139°; C7-C8-N10-C11 -174°; C8-N10-C11-C12 -79°; hydrogen bond N1-H···O18 1.96 Å, 1.18
- 3: H21-N1-C2-O3 -170°; N1-C2-C4-C5 -86°; C6-C7-C8-O9 -108°; C7-C8-N10-C11 -177°; C8-N10-C11-C12 -80°; hydrogen bond N1-H···O18 1.97 Å, 1.37
- 4: H21-N1-C2-O3 -6°; N1-C2-C4-C5 -87°; C6-C7-C8-O9 -34°; C7-C8-N10-C11 170°; C8-N10-C11-C12 -76°; hydrogen bond N1-H···O18 1.97 Å, 1.84
- 5: H21-N1-C2-O3 -171°; N1-C2-C4-C5 -84°; C6-C7-C8-O9 -106°; C7-C8-N10-C11 -175°; C8-N10-C11-C12 -175°; hydrogen bond N1-H···O18 1.98 Å, 2.56

## CC(=O)Nc1snnc1C(=O)O

- 1: C1-C2-N4-C5 -178°; C2-N4-C5-S6 0°; N8-C9-C10-O11 -180°; C9-C10-O12-H17 0°; hydrogen bond N4-H···O11 2.06 Å; hydrogen bond O12-H···N8 2.16 Å, 0.00
- 2: C1-C2-N4-C5 178°; C2-N4-C5-S6 0°; N8-C9-C10-O11 180°; C9-C10-O12-H17 -180°; hydrogen bond N4-H···O11 2.00 Å, 1.99
- 3: C1-C2-N4-C5 -178°; C2-N4-C5-S6 0°; N8-C9-C10-O11 0°; C9-C10-O12-H17 -180°, 6.22
- 4: C1-C2-N4-C5 0°; C2-N4-C5-S6 0°; N8-C9-C10-O11 -180°; C9-C10-O12-H17 0°; hydrogen bond N4-H···O11 2.00 Å; hydrogen bond O12-H···N8 2.15 Å, 7.98